Geometry, calculated (gas phase, Å, at the energy minimum)

43
C11H19BFN7O4
H -1.5564 -0.3397 0.5432
H 0.9003 0.3800 3.0295
H -2.2150 0.1349 2.6641
H -3.1704 -1.0113 3.6318
H 0.9845 -3.6606 0.1405
H 1.6777 -0.4861 4.1813
H -2.8045 -2.5925 1.4155
F 2.7545 1.3898 -4.9134
H -1.5531 -0.4873 4.1863
C 1.9831 2.0792 -4.1018
N 2.1532 1.8447 -2.8189
H -0.6933 1.8034 -0.2369
C 0.3191 1.4279 -0.1287
C 0.8165 -1.6438 2.7674
O -0.9383 4.3532 -5.5778
H -2.3079 -4.0449 -1.5353
H -1.2013 4.7672 -3.6543
N 0.8962 -2.7894 3.6526
H 1.5445 -0.1833 0.4054
C 0.5305 0.1913 0.3297
H 0.0085 -2.9117 4.1253
H 0.9483 -2.4738 -0.9447
N 1.1540 2.9118 -4.6903
N 0.4469 3.4523 -2.4799
O -2.8944 -2.9801 0.5325
O -1.4936 -3.6296 -1.2428
H 1.0697 -3.6281 3.1149
H 1.6649 -1.7115 2.0866
C 0.4007 3.5731 -3.8114
H 1.3241 3.3159 -0.0622
H -0.3230 4.8385 -6.1344
N -0.4490 4.5352 -4.2832
C -0.5571 -0.7170 0.7281
O -1.6359 -1.8632 2.6287
C -0.4424 -1.6276 1.9155
C -0.4096 -2.2456 0.5326
H 2.3923 1.9150 -0.3245
C 1.4243 2.3510 -0.5597
C 1.3449 2.5782 -2.0396
N 0.9000 -2.6556 0.0511
C -2.1656 -0.7325 3.3249
B -1.6717 -2.9779 -0.0565
N 0.8439 -0.4494 3.6087

Structure: CO[C@]1(C(N)N)[C@@H](/C=C/Cc2nc(F)nc(NO)n2)[C@]1(N)B(O)O

54
C18H30N4OS
C 1.3796 0.3825 2.7506
H -1.1467 -0.2456 -0.2392
H -1.7270 0.3460 5.0360
H 0.7645 3.1510 -5.3464
C -0.1324 1.3375 -5.2151
H -4.0568 -2.2678 2.5471
H 2.4892 -1.9844 1.6619
C 0.7779 -0.2026 0.2804
N -0.6121 0.0597 0.5655
C -2.5244 -1.1577 1.5056
O 0.9657 -1.6334 0.2805
H 2.4475 2.7318 -1.7365
N -0.8617 -0.9284 -5.4884
H 3.3920 2.2181 -0.3185
H -0.4985 -1.4109 2.0594
H 4.1364 2.2415 -1.9258
H 2.2334 0.7970 3.2903
H 0.0826 2.6237 -6.7630
H -3.7918 -0.1758 3.8126
H 2.7199 0.2355 1.0574
C -0.6596 0.2958 -5.9765
C -1.1446 -0.5731 1.7756
H -3.2061 -0.3488 1.2234
H 0.6476 1.3402 -1.2042
H 0.1947 1.3805 4.2448
H 2.1316 -3.2536 0.4824
C -1.2075 0.4059 2.9449
N 0.0181 2.6157 -5.7584
H 0.6076 1.8810 -3.2762
C 0.1213 1.1379 3.1821
H -1.9650 1.1565 2.6939
H 0.3018 -1.4932 -1.8356
H 3.0285 -1.8087 -0.0236
C 0.1910 1.0887 -3.8830
H 1.6130 1.5890 1.0111
C -3.0577 -0.9733 3.9612
C 1.6895 0.5275 1.2589
S 2.7551 0.3424 -1.7336
C 2.2316 -2.1796 0.6197
C -0.0259 -0.1825 -3.3641
C 0.9999 0.3078 -1.1678
H -0.9603 -1.1196 4.4459
H -0.9241 0.4585 -7.0147
H 1.3204 -0.6683 3.0425
C -1.6882 -0.3413 4.1883
C -0.5518 -1.1606 -4.2201
C -3.0539 -1.8836 2.7379
H -0.7262 -2.1635 -3.8469
H -3.3707 -1.5313 4.8450
H -2.4154 -2.7494 2.9364
H 0.1087 2.0912 2.6501
C 3.2170 2.0487 -1.3776
N 0.2078 -0.5082 -2.0352
H -2.4652 -1.8462 0.6592

Structure: CO[C@]1([C@H](Nc2cncc(N)c2)SC)CCC[C@@H]2CCCC[C@H]2N1